**Dissociation curves of CC(O)(O)CCl and methylamine (CN), H···N (calculated, gas phase, molecules kept rigid in the shapes that they have in contact, zero with the same shapes far apart, ±0.4 kJ/mol)**

distance (Å): interaction energy (kJ/mol)
1.47: -13
1.67: -36
1.87: -41
2.07: -39
2.27: -33
2.57: -25
2.87: -18
3.37: -11
3.87: -6
4.87: -3
5.87: -1
7.87: 0